Calculated enthalpies of homolysis (gas phase, 298.15 K, some bonds left out, ±0.019 eV):

C=CC(C=O)C1CC1:

bond	radicals formed	enthalpy of homolysis (eV)
C-H	[CH]=CC(C=O)C1CC1 + hydrogen atom, [H]	4.822
C-H	C=CC(C=O)C1[CH]C1 + hydrogen atom, [H]	4.720
C-H	C=[C]C(C=O)C1CC1 + hydrogen atom, [H]	4.705
C-H	C=CC(C=O)[C]1CC1 + hydrogen atom, [H]	4.635
C-H	C=CC([C]=O)C1CC1 + hydrogen atom, [H]	3.858
C-C	vinyl radical, [CH]=C + O=C[CH]C1CC1	3.729
C-H	C=C[C](C=O)C1CC1 + hydrogen atom, [H]	3.367
C-C	C=C[CH]C=O + [CH]1CC1	3.365
C-C	C=C[CH]C1CC1 + formyl radical, [CH]=O	2.852

O=C(O)CNBr:

bond	radicals formed	enthalpy of homolysis (eV)
C-O	O=[C]CNBr + hydroxyl radical, [OH]	4.758
N-H	O=C(O)C[N]Br + hydrogen atom, [H]	4.019
C-N	[CH2]C(=O)O + [NH]Br	3.126
Br-N	[NH]CC(=O)O + bromine atom, [Br]	2.128